Bond dissociation enthalpy by substituent (calculated, isolated molecules, 298.15 K, ±1.8 kJ/mol)

substituent	molecule	product	bond dissociation enthalpy (kJ/mol)
methyl	CC(N)CCC#N	C[CH]CCC#N + [NH2]	364
cyano	N#CCCC(N)C#N	N#C[CH]CCC#N + [NH2]	331
H	N#CCCCN	[CH2]CCC#N + [NH2]	363
carbamoyl	N#CCCC(N)C(N)=O	N#CCC[CH]C(N)=O + [NH2]	347
4-fluorophenyl	N#CCCC(N)c1ccc(F)cc1	N#CCC[CH]c1ccc(F)cc1 + [NH2]	321
hydroxy	N#CCCC(N)O	N#CCC[CH]O + [NH2]	372

substituent	molecule	product	bond dissociation enthalpy (kJ/mol)
methoxy	COCC(=N)OCc1ccc([N+](=O)[O-])cc1	[CH2]OC + N=[C]OCc1ccc([N+](=O)[O-])cc1	383
H	CC(=N)OCc1ccc([N+](=O)[O-])cc1	[CH3] + N=[C]OCc1ccc([N+](=O)[O-])cc1	401
acetoxy	CC(=O)OCC(=N)OCc1ccc([N+](=O)[O-])cc1	[CH2]OC(C)=O + N=[C]OCc1ccc([N+](=O)[O-])cc1	389
isopropyl	CC(C)CC(=N)OCc1ccc([N+](=O)[O-])cc1	[CH2]C(C)C + N=[C]OCc1ccc([N+](=O)[O-])cc1	398
ethynyl	C#CCC(=N)OCc1ccc([N+](=O)[O-])cc1	C#C[CH2] + N=[C]OCc1ccc([N+](=O)[O-])cc1	350
cyclobutyl	N=C(CC1CCC1)OCc1ccc([N+](=O)[O-])cc1	N=[C]OCc1ccc([N+](=O)[O-])cc1 + [CH2]C1CCC1	394
acetyl	CC(=O)CC(=N)OCc1ccc([N+](=O)[O-])cc1	[CH2]C(C)=O + N=[C]OCc1ccc([N+](=O)[O-])cc1	369
dihydroxyboryl	N=C(CB(O)O)OCc1ccc([N+](=O)[O-])cc1	N=[C]OCc1ccc([N+](=O)[O-])cc1 + [CH2]B(O)O	393

substituent	molecule	product	bond dissociation enthalpy (kJ/mol)
H	c1cn[nH]c1	C1=C[N]N=C1 + [H]	456
ethyl	CCc1ccn[nH]1	CCC1=CC=N[N]1 + [H]	439
nitro	O=[N+]([O-])c1ccn[nH]1	O=[N+]([O-])C1=CC=N[N]1 + [H]	473
mercapto	Sc1ccn[nH]1	SC1=CC=N[N]1 + [H]	413
aminomethyl	NCc1ccn[nH]1	NCC1=CC=N[N]1 + [H]	446
acetyl	CC(=O)c1ccn[nH]1	CC(=O)C1=CC=N[N]1 + [H]	463
methyl	Cc1ccn[nH]1	CC1=CC=N[N]1 + [H]	440
benzyl	c1ccc(Cc2ccn[nH]2)cc1	C1=N[N]C(Cc2ccccc2)=C1 + [H]	444